Enthalpies of isomers of C4H9BN2O3 (computed, gas phase, 298.15 K, from a machine-learned potential, ±0.8 kJ/mol):

| isomer | enthalpy above the lowest of these (kJ/mol) |
| --- | --- |
| NC(=O)OB(O)[C@@H]1C[C@H]1N | 0.0 |
| NC(=O)OB(O)[C@@H]1C[C@@H]1N | 3.4 |